Computed conformers (gas phase, atoms numbered as in the SMILES, hydrogens last, machine-learned potential, ±0.4 kJ/mol):

CSCOC(=O)NCN:

conformer: shape, energy above the lowest (kJ/mol)
1: C1-S2-C3-O4 -71°; S2-C3-O4-C5 165°; C3-O4-C5-O6 -1°; O4-C5-N7-C8 176°; C5-N7-C8-N9 -68°, 0.00
2: C1-S2-C3-O4 71°; S2-C3-O4-C5 82°; C3-O4-C5-O6 7°; O4-C5-N7-C8 168°; C5-N7-C8-N9 -77°, 0.19
3: C1-S2-C3-O4 70°; S2-C3-O4-C5 -178°; C3-O4-C5-O6 -1°; O4-C5-N7-C8 168°; C5-N7-C8-N9 -73°, 4.21
4: C1-S2-C3-O4 70°; S2-C3-O4-C5 177°; C3-O4-C5-O6 -2°; O4-C5-N7-C8 8°; C5-N7-C8-N9 68°, 4.23
5: C1-S2-C3-O4 -71°; S2-C3-O4-C5 174°; C3-O4-C5-O6 0°; O4-C5-N7-C8 168°; C5-N7-C8-N9 -73°, 4.54

FC(F)(F)OC1(NCCc2cnc3ccccc3c2)CC1:

1: F1-C2-O5-C6 -73°; C2-O5-C6-N7 -80°; O5-C6-N7-C8 -56°; C6-N7-C8-C9 -177°; N7-C8-C9-C10 -61°, 0.00
2: F1-C2-O5-C6 38°; C2-O5-C6-N7 -90°; O5-C6-N7-C8 -68°; C6-N7-C8-C9 80°; N7-C8-C9-C10 61°, 0.34
3: F1-C2-O5-C6 47°; C2-O5-C6-N7 -80°; O5-C6-N7-C8 -55°; C6-N7-C8-C9 178°; N7-C8-C9-C10 -60°, 0.44
4: F1-C2-O5-C6 -76°; C2-O5-C6-N7 -81°; O5-C6-N7-C8 -48°; C6-N7-C8-C9 -64°; N7-C8-C9-C10 -177°, 4.89
5: F1-C2-O5-C6 -42°; C2-O5-C6-N7 113°; O5-C6-N7-C8 -64°; C6-N7-C8-C9 -176°; N7-C8-C9-C10 -61°, 6.01

N[C@@H](CCO)COc1ccccc1:

1: H14-N1-C2-C3 180°; N1-C2-C3-C4 -63°; C2-C3-C4-O5 68°; C3-C4-O5-H21 -48°; N1-C2-C6-O7 57°; hydrogen bond O5-H···N1 2.00 Å, 0.00
2: H14-N1-C2-C3 -66°; N1-C2-C3-C4 -41°; C2-C3-C4-O5 -45°; C3-C4-O5-H21 72°; N1-C2-C6-O7 -60°, 9.09
3: H14-N1-C2-C3 -175°; N1-C2-C3-C4 65°; C2-C3-C4-O5 -62°; C3-C4-O5-H21 36°; N1-C2-C6-O7 65°; hydrogen bond O5-H···N1 1.97 Å, 12.22
4: H14-N1-C2-C3 167°; N1-C2-C3-C4 -79°; C2-C3-C4-O5 65°; C3-C4-O5-H21 178°; N1-C2-C6-O7 172°; hydrogen bond N1-H···O5 2.15 Å, 12.57
5: H14-N1-C2-C3 -177°; N1-C2-C3-C4 -174°; C2-C3-C4-O5 -75°; C3-C4-O5-H21 -176°; N1-C2-C6-O7 61°, 15.04

N#Cc1ccc(CCCCc2ccccc2)cc1:

1: C5-C6-C7-C8 62°; C6-C7-C8-C9 63°; C7-C8-C9-C10 -167°; C8-C9-C10-C11 63°; C9-C10-C11-C12 63°, 0.00
2: C5-C6-C7-C8 113°; C6-C7-C8-C9 -63°; C7-C8-C9-C10 172°; C8-C9-C10-C11 -63°; C9-C10-C11-C12 -69°, 0.08
3: C5-C6-C7-C8 73°; C6-C7-C8-C9 64°; C7-C8-C9-C10 179°; C8-C9-C10-C11 -63°; C9-C10-C11-C12 106°, 1.90
4: C5-C6-C7-C8 89°; C6-C7-C8-C9 -180°; C7-C8-C9-C10 -180°; C8-C9-C10-C11 180°; C9-C10-C11-C12 -89°, 2.67

N[C@@H]1CC[C@@H](c2ccc([N+](=O)[O-])cc2)C1:

1: H16-N1-C2-C3 177°; C4-C5-C6-C7 52°; C8-C9-N10-O11 -1°, 0.00
2: H16-N1-C2-C3 178°; C4-C5-C6-C7 -47°; C8-C9-N10-O11 1°, 3.43
3: H16-N1-C2-C3 -64°; C4-C5-C6-C7 69°; C8-C9-N10-O11 0°, 4.42
4: H16-N1-C2-C3 -62°; C4-C5-C6-C7 -112°; C8-C9-N10-O11 1°, 4.84
5: H16-N1-C2-C3 57°; C4-C5-C6-C7 -129°; C8-C9-N10-O11 -180°, 7.02

c1ccc(O[C@@]23CCCCN[C@@H]2CCNC3)nc1:

1: C3-C4-O5-C6 168°; C4-O5-C6-C7 74°; O5 on C6 axial; C7 on C6 equatorial; N11 on C12 axial, 0.00
2: C3-C4-O5-C6 176°; C4-O5-C6-C7 69°, 9.64
3: C3-C4-O5-C6 173°; C4-O5-C6-C7 177°; hydrogen bond N15-H···N17 2.08 Å, 12.49
4: C3-C4-O5-C6 -177°; C4-O5-C6-C7 68°; hydrogen bond N11-H···N15 2.29 Å, 13.15